Calculated conformers (isolated molecules, atoms numbered as in the SMILES, hydrogens last, machine-learned potential, ±0.1 kcal/mol)

CO[C@@H]1CS[C@@]2(C(=O)Nc3ccc(N(C)C)s3)NCN[C@@H]12:

| conformer | shape | energy above the lowest (kcal/mol) |
| --- | --- | --- |
| 1 | C1-O2-C3-C4 -172°; S5-C6-C7-O8 151°; C6-C7-N9-C10 -168°; C7-N9-C10-C11 -9°; C12-C13-N14-C15 8°; hydrogen bond N18-H···O8 2.17 Å | 0.00 |
| 2 | C1-O2-C3-C4 -74°; S5-C6-C7-O8 154°; C6-C7-N9-C10 -170°; C7-N9-C10-C11 -1°; C12-C13-N14-C15 -138°; hydrogen bond N18-H···O8 2.16 Å | 0.47 |
| 3 | C1-O2-C3-C4 -164°; S5-C6-C7-O8 127°; C6-C7-N9-C10 -174°; C7-N9-C10-C11 -5°; C12-C13-N14-C15 -139°; hydrogen bond N9-H···O2 2.07 Å; hydrogen bond N18-H···O8 2.17 Å | 1.62 |
| 4 | C1-O2-C3-C4 -61°; S5-C6-C7-O8 118°; C6-C7-N9-C10 -180°; C7-N9-C10-C11 178°; C12-C13-N14-C15 -12°; hydrogen bond N9-H···O2 2.03 Å; hydrogen bond N18-H···O8 2.16 Å | 2.19 |

CO[C@@H]1CS[C@@]2(C(=O)Nc3ccc(N(C)C)s3)NCN[C@H]12:

| conformer | shape | energy above the lowest (kcal/mol) |
| --- | --- | --- |
| 1 | C1-O2-C3-C4 -166°; S5-C6-C7-O8 -174°; C6-C7-N9-C10 -176°; C7-N9-C10-C11 -3°; C12-C13-N14-C15 142°; hydrogen bond N20-H···O8 2.15 Å | 0.00 |
| 2 | C1-O2-C3-C4 -76°; S5-C6-C7-O8 97°; C6-C7-N9-C10 177°; C7-N9-C10-C11 179°; C12-C13-N14-C15 -148°; hydrogen bond N9-H···O2 1.77 Å; hydrogen bond N18-H···O8 2.15 Å | 2.37 |
| 3 | C1-O2-C3-C4 -75°; S5-C6-C7-O8 97°; C6-C7-N9-C10 177°; C7-N9-C10-C11 -6°; C12-C13-N14-C15 -7°; hydrogen bond N9-H···O2 1.75 Å; hydrogen bond N18-H···O8 2.14 Å | 3.15 |
| 4 | C1-O2-C3-C4 -168°; S5-C6-C7-O8 97°; C6-C7-N9-C10 177°; C7-N9-C10-C11 179°; C12-C13-N14-C15 143°; hydrogen bond N9-H···O2 1.76 Å | 3.86 |

COCC/N=C\c1ccco1:

| conformer | shape | energy above the lowest (kcal/mol) |
| --- | --- | --- |
| 1 | C1-O2-C3-C4 172°; O2-C3-C4-N5 -72°; C3-C4-N5-C6 106°; N5-C6-C7-C8 -28° | 0.00 |
| 2 | C1-O2-C3-C4 179°; O2-C3-C4-N5 -179°; C3-C4-N5-C6 -179°; N5-C6-C7-C8 179° | 0.44 |
| 3 | C1-O2-C3-C4 -175°; O2-C3-C4-N5 -170°; C3-C4-N5-C6 86°; N5-C6-C7-C8 -13° | 0.49 |
| 4 | C1-O2-C3-C4 172°; O2-C3-C4-N5 -75°; C3-C4-N5-C6 172°; N5-C6-C7-C8 4° | 0.50 |

C=CC[C@@H](C)OC(=O)C[N+](=O)[O-]:

| conformer | shape | energy above the lowest (kcal/mol) |
| --- | --- | --- |
| 1 | C1-C2-C3-C4 108°; C2-C3-C4-C5 -178°; C3-C4-O6-C7 99°; C4-O6-C7-O8 8°; O6-C7-C9-N10 3° | 0.00 |
| 2 | C1-C2-C3-C4 115°; C2-C3-C4-C5 -177°; C3-C4-O6-C7 96°; C4-O6-C7-O8 6°; O6-C7-C9-N10 -176° | 0.39 |
| 3 | C1-C2-C3-C4 119°; C2-C3-C4-C5 176°; C3-C4-O6-C7 153°; C4-O6-C7-O8 0°; O6-C7-C9-N10 -177° | 0.79 |
| 4 | C1-C2-C3-C4 -118°; C2-C3-C4-C5 178°; C3-C4-O6-C7 157°; C4-O6-C7-O8 -1°; O6-C7-C9-N10 -178° | 0.98 |
| 5 | C1-C2-C3-C4 -120°; C2-C3-C4-C5 67°; C3-C4-O6-C7 156°; C4-O6-C7-O8 -2°; O6-C7-C9-N10 177° | 0.99 |

C[C@@H]1SC[C@@H]2CCCN(C#N)[C@@H]21:

| conformer | shape | energy above the lowest (kcal/mol) |
| --- | --- | --- |
| 1 | differs in other angles | 0.00 |
| 2 | differs in other angles | 0.00 |
| 3 | differs in other angles | 0.57 |
| 4 | differs in other angles | 3.69 |
| 5 | differs in other angles | 4.27 |

C[C@@H]1SC[C@H]2CCCN(C#N)[C@@H]21:

| conformer | shape | energy above the lowest (kcal/mol) |
| --- | --- | --- |
| 1 | differs in other angles | 0.00 |
| 2 | differs in other angles | 5.31 |